Effects of one substituent (calculated, gas phase, 298.15 K, from a machine-learned potential, ±0.02 eV):

**Hydrolysis of the C(=O)-O bond with O**

substituent,molecule,product,reaction enthalpy (eV)
methylsulfonyl,CS(=O)(=O)COC(=O)C(N)S,CS(=O)(=O)CO + NC(S)C(=O)O,-0.042
bromo,NC(S)C(=O)OCBr,NC(S)C(=O)O + OCBr,-0.038
fluoro,NC(S)C(=O)OCF,NC(S)C(=O)O + OCF,-0.013
methoxy,COCOC(=O)C(N)S,COCO + NC(S)C(=O)O,0.012
chloro,NC(S)C(=O)OCCl,NC(S)C(=O)O + OCCl,0.033
cyano,N#CCOC(=O)C(N)S,N#CCO + NC(S)C(=O)O,0.099
methylthio,CSCOC(=O)C(N)S,CSCO + NC(S)C(=O)O,0.102
mercapto,NC(S)C(=O)OCS,NC(S)C(=O)O + OCS,0.112
ethynyl,C#CCOC(=O)C(N)S,C#CCO + NC(S)C(=O)O,0.145
carbamoyl,NC(=O)COC(=O)C(N)S,NC(=O)CO + NC(S)C(=O)O,0.155
cyclopropyl,NC(S)C(=O)OCC1CC1,NC(S)C(=O)O + OCC1CC1,0.167
hydroxymethyl,NC(S)C(=O)OCCO,NC(S)C(=O)O + OCCO,0.180
benzyl,NC(S)C(=O)OCCc1ccccc1,NC(S)C(=O)O + OCCc1ccccc1,0.195
amino,NCOC(=O)C(N)S,NC(S)C(=O)O + NCO,0.206
dimethylamino,CN(C)COC(=O)C(N)S,CN(C)CO + NC(S)C(=O)O,0.223
phenyl,NC(S)C(=O)OCc1ccccc1,NC(S)C(=O)O + OCc1ccccc1,0.228
H,COC(=O)C(N)S,CO + NC(S)C(=O)O,0.238
methyl,CCOC(=O)C(N)S,CCO + NC(S)C(=O)O,0.239
ethyl,CCCOC(=O)C(N)S,CCCO + NC(S)C(=O)O,0.243
isopropyl,CC(C)COC(=O)C(N)S,CC(C)CO + NC(S)C(=O)O,0.249

**Proton affinity**

substituent,molecule,product,proton affinity (eV)
cyano,N#Cc1cc(F)no1,N#Cc1cc(F)[nH+]o1,7.872
methylsulfonyl,CS(=O)(=O)c1cc(F)no1,CS(=O)(=O)c1cc(F)[nH+]o1,8.142
formyl,O=Cc1cc(F)no1,O=Cc1cc(F)[nH+]o1,8.158
carboxy,O=C(O)c1cc(F)no1,O=C(O)c1cc(F)[nH+]o1,8.252
carbamoyl,NC(=O)c1cc(F)no1,NC(=O)c1cc(F)[nH+]o1,8.297
chloro,Fc1cc(Cl)on1,Fc1cc(Cl)o[nH+]1,8.319
acetyl,CC(=O)c1cc(F)no1,CC(=O)c1cc(F)[nH+]o1,8.319
bromo,Fc1cc(Br)on1,Fc1cc(Br)o[nH+]1,8.368
methoxycarbonyl,COC(=O)c1cc(F)no1,COC(=O)c1cc(F)[nH+]o1,8.394
ethynyl,C#Cc1cc(F)no1,C#Cc1cc(F)[nH+]o1,8.485
mercapto,Fc1cc(S)on1,Fc1cc(S)o[nH+]1,8.583
hydroxymethyl,OCc1cc(F)no1,OCc1cc(F)[nH+]o1,8.686
vinyl,C=Cc1cc(F)no1,C=Cc1cc(F)[nH+]o1,8.688
ethyl,CCc1cc(F)no1,CCc1cc(F)[nH+]o1,8.750
aminomethyl,NCc1cc(F)no1,NCc1cc(F)[nH+]o1,8.791
methoxy,COc1cc(F)no1,COc1cc(F)[nH+]o1,8.808
benzyl,Fc1cc(Cc2ccccc2)on1,Fc1cc(Cc2ccccc2)o[nH+]1,8.833
tert-butyl,CC(C)(C)c1cc(F)no1,CC(C)(C)c1cc(F)[nH+]o1,8.835
phenyl,Fc1cc(-c2ccccc2)on1,Fc1cc(-c2ccccc2)o[nH+]1,8.864
cyclopropyl,Fc1cc(C2CC2)on1,Fc1cc(C2CC2)o[nH+]1,8.880